Computed geometry (isolated molecules, Å, at the energy minimum)

22
C7H12N2O
C -1.0248 -0.3342 0.5144
C 3.5267 2.9976 -0.7134
H 3.1179 -0.0555 0.1613
H -2.7079 -2.8984 -1.1421
H -1.5838 -0.4606 1.4474
H -3.2214 -2.0260 0.2992
H -1.6096 1.6246 0.3610
C -1.1883 -1.6057 -0.3147
H -0.7299 -2.4191 0.2467
O 0.9116 -0.9525 1.7893
H 2.7446 0.8886 1.5861
C 0.4375 -0.2270 0.9287
N -1.4401 0.8388 -0.2531
N 1.1609 0.6929 0.2600
C -2.6404 -1.9458 -0.6197
H -3.1175 -1.2005 -1.2566
H 0.7045 1.2112 -0.4727
C 2.5808 0.8284 0.5105
H 3.9075 3.8587 -1.2035
C 3.1047 2.0190 -0.1529
H -0.6235 -1.4885 -1.2427
H -2.3095 0.6540 -0.7334

Structure: C#CCNC(=O)[C@@H](N)CC

29
C12H14N2O
H 1.9170 -3.8469 -3.9793
H 1.2434 -1.3549 2.5009
N -0.3515 -2.0140 -0.6290
H -0.6683 0.6362 2.9747
H 1.2735 1.9407 2.4836
C 1.1292 -3.4527 -3.3871
N 0.9085 -1.2236 1.5569
C -0.9392 0.4663 1.9316
H -0.9830 -1.6475 2.2843
C -0.7680 1.7917 -0.2102
C -0.2705 1.4963 1.0624
H -1.6699 1.3001 -0.5501
H 1.5471 4.0524 -1.2305
O -2.3240 -1.0877 -0.0443
H 2.4358 3.5568 1.0270
H -1.3350 -1.6328 -2.4178
H -1.6256 -3.2296 -1.7641
C -0.1157 2.7058 -1.0293
C 1.5427 3.0609 0.6734
C -0.5291 -0.9697 1.5582
C 0.8881 2.1449 1.4922
H -2.0220 0.5385 1.8439
C 0.2285 -3.0060 -2.7242
H 1.4003 -0.4214 1.1787
H 0.5753 -2.2469 -0.3111
C -1.1594 -1.3549 0.2191
H -0.5151 2.9263 -2.0095
C 1.0431 3.3405 -0.5925
C -0.8561 -2.4689 -1.9079

Structure: C#CCNC(=O)[C@@H](N)Cc1ccccc1